**Computed tautomeric equilibria (gas phase, 298.15 K, ±1.4 to 4 kJ/mol)**

| tautomer A | tautomer B | ΔH (A to B) (kJ/mol) | ΔG (A to B) (kJ/mol) | B at equilibrium (%) |
| --- | --- | --- | --- | --- |
| O=C(C=C(O)NC(F)F)C1Cc2ccccc2CN1 | O=C(CC(=O)C1Cc2ccccc2CN1)NC(F)F | -20.8 | -22.9 | >99 |
| O=C(CC(O)=NC(F)F)C1Cc2ccccc2CN1 | O=C(CC(=O)C1Cc2ccccc2CN1)NC(F)F | -54.0 | -56.8 | >99 |
| O=C(CC(O)=C1Cc2ccccc2CN1)NC(F)F | O=C(CC(=O)C1Cc2ccccc2CN1)NC(F)F | -25.8 | -26.1 | >99 |
| O=C(C=C(O)C1Cc2ccccc2CN1)NC(F)F | O=C(CC(=O)C1Cc2ccccc2CN1)NC(F)F | 5.1 | 3.3 | 21 |
| CCOC(O)=CCl | CCOC(=O)CCl | -99.0 | -101.9 | >99 |
| CC(=O)C1C(F)CCN1C=C(O)c1ccc2cccnc2n1 | CC(=O)C1C(F)CCN1CC(=O)c1ccc2cccnc2n1 | 4.1 | 4.2 | 16 |
| C=C(O)C1C(F)CCN1CC(=O)c1ccc2cccnc2n1 | CC(=O)C1C(F)CCN1CC(=O)c1ccc2cccnc2n1 | -32.8 | -34.5 | >99 |
| CC(O)=C1C(F)CCN1CC(=O)c1ccc2cccnc2n1 | CC(=O)C1C(F)CCN1CC(=O)c1ccc2cccnc2n1 | -26.3 | -27.9 | >99 |
| C=C(O)C1C(F)CCN1C=C(O)c1ccc2cccnc2n1 | CC(=O)C1C(F)CCN1CC(=O)c1ccc2cccnc2n1 | -44.2 | -45.8 | >99 |
| NCCOC(O)C(=O)C(N)=O | NCCOC(=O)C(O)C(N)=O | -76.0 | -73.2 | >99 |
| NCCOC(=O)C(=O)C(N)O | NCCOC(=O)C(O)C(N)=O | -95.3 | -90.1 | >99 |
| NCCOC(O)=C(O)C(N)=O | NCCOC(=O)C(O)C(N)=O | -61.6 | -57.9 | >99 |
| NCCOC(=O)C(O)=C(N)O | NCCOC(=O)C(O)C(N)=O | -49.8 | -48.3 | >99 |
| CC(=CO)CCS(C)(=O)=O | CC(C=O)CCS(C)(=O)=O | -35.9 | -34.1 | >99 |
| COC(=O)C=CCC(O)=CN | COC(=O)CC=CC(=O)CN | -20.9 | -28.8 | >99 |
| COC(=O)CC=CC(O)C=N | COC(=O)CC=CC(=O)CN | -37.3 | -40.8 | >99 |
| COC(=O)CC=CC(O)=CN | COC(=O)CC=CC(=O)CN | -18.6 | -21.8 | >99 |
| COC(=O)C=CC=C(O)CN | COC(=O)CC=CC(=O)CN | -8.7 | -13.5 | >99 |